Electron affinities of radicals, calculated (gas phase, 298.15 K, from a machine-learned potential, ±2 kJ/mol)

| radical | anion | electron affinity (kJ/mol) |
| --- | --- | --- |
| COc1cccc(C=C[CH]C(C)=O)c1 | COc1cccc(C=C[CH-]C(C)=O)c1 | 195 |
| [CH2]C(=O)CC=Cc1cccc(OC)c1 | [CH2-]C(=O)CC=Cc1cccc(OC)c1 | 223 |
| C[N]c1ccncc1C(=O)NC1(S(N)(=O)=O)CCNO1 | C[N-]c1ccncc1C(=O)NC1(S(N)(=O)=O)CCNO1 | 331 |
| CNc1ccncc1C(=O)[N]C1(S(N)(=O)=O)CCNO1 | CNc1ccncc1C(=O)[N-]C1(S(N)(=O)=O)CCNO1 | 404 |
| CNc1ccncc1C(=O)NC1(S([NH])(=O)=O)CCNO1 | CNc1ccncc1C(=O)NC1(S([NH-])(=O)=O)CCNO1 | 373 |
| CNc1ccncc1C(=O)NC1(S(N)(=O)=O)CC[N]O1 | CNc1ccncc1C(=O)NC1(S(N)(=O)=O)CC[N-]O1 | 139 |
| COC(=O)[CH]NC(=O)OCC(C)C | COC(=O)[CH-]NC(=O)OCC(C)C | 151 |
| COC(=O)C[N]C(=O)OCC(C)C | COC(=O)C[N-]C(=O)OCC(C)C | 283 |
| C=Cc1cccc(C(=O)[CH]C)c1 | C=Cc1cccc(C(=O)[CH-]C)c1 | 188 |
| Cc1ccc(C2=C[C]2C(=O)O)cc1 | Cc1ccc(C2=C[C-]2C(=O)O)cc1 | 94 |
| Cc1ccc(C2=CC2C([O])=O)cc1 | Cc1ccc(C2=CC2C(=O)[O-])cc1 | 316 |
| CC[C](C)C=O | CC[C-](C)C=O | 149 |
| [CH2]S(=O)(=O)c1cncc(C(=O)O)c1 | [CH2-]S(=O)(=O)c1cncc(C(=O)O)c1 | 269 |
| CS(=O)(=O)c1cncc(C([O])=O)c1 | CS(=O)(=O)c1cncc(C(=O)[O-])c1 | 413 |
| [C]#CCOC(=O)C(N)Cl | [C-]#CCOC(=O)C(N)Cl | 335 |
| C#CCOC(=O)[C](N)Cl | C#CCOC(=O)[C-](N)Cl | 144 |
| [S]C1(S)OCCC1Br | [S-]C1(S)OCCC1Br | 275 |
| C1[N]CC2CCC2CO1 | C1[N-]CC2CCC2CO1 | 127 |
| [CH2]S(=O)(=O)N1CC([N+](=O)[O-])CC1=O | [CH2-]S(=O)(=O)N1CC([N+](=O)[O-])CC1=O | 284 |
| CS(=O)(=O)N1CC([N+](=O)[O-])[CH]C1=O | CS(=O)(=O)N1CC([N+](=O)[O-])[CH-]C1=O | 307 |